**Bond dissociation enthalpy by substituent, computed (isolated molecules, 298.15 K, machine-learned potential, ±0.4 kcal/mol)**

| substituent | molecule | product | bond dissociation enthalpy (kcal/mol) |
| --- | --- | --- | --- |
| dimethylphosphino | CP(C)C(O)CO | CP(C)C([O])CO + [H] | 95.7 |
| mercapto | OCC(O)S | [O]C(S)CO + [H] | 103.9 |
| H | OCCO | [O]CCO + [H] | 105.5 |
| phenyl | OCC(O)c1ccccc1 | [O]C(CO)c1ccccc1 + [H] | 106.6 |
| hydroxy | OCC(O)O | [O]C(O)CO + [H] | 106.9 |
| benzyl | OCC(O)Cc1ccccc1 | [O]C(CO)Cc1ccccc1 + [H] | 107.4 |
| hydroxymethyl | OCC(O)CO | [O]C(CO)CO + [H] | 107.6 |
| allyl | C=CCC(O)CO | C=CCC([O])CO + [H] | 108.2 |
| acetyl | CC(=O)C(O)CO | CC(=O)C([O])CO + [H] | 108.3 |
| chloromethyl | OCC(O)CCl | [O]C(CO)CCl + [H] | 108.4 |
| fluoromethyl | OCC(O)CF | [O]C(CO)CF + [H] | 108.4 |
| formyl | O=CC(O)CO | [O]C(C=O)CO + [H] | 109.0 |